Computed effects of one substituent (isolated molecules, 298.15 K, ±2 kJ/mol)

Addition of water to the C≡N bond with O

substituent: molecule; product; reaction enthalpy (kJ/mol)
difluoromethyl: N#CC(CBr)C(F)F; NC(=O)C(CBr)C(F)F; -90
carbamoyl: N#CC(CBr)C(N)=O; NC(=O)C(CBr)C(N)=O; -87
4-chlorophenyl: N#CC(CBr)c1ccc(Cl)cc1; NC(=O)C(CBr)c1ccc(Cl)cc1; -86
dimethylamino: CN(C)C(C#N)CBr; CN(C)C(CBr)C(N)=O; -85
methoxymethyl: COCC(C#N)CBr; COCC(CBr)C(N)=O; -85
aminomethyl: N#CC(CN)CBr; NCC(CBr)C(N)=O; -84
vinyl: C=CC(C#N)CBr; C=CC(CBr)C(N)=O; -82
methyl: CC(C#N)CBr; CC(CBr)C(N)=O; -79
H: N#CCCBr; NC(=O)CCBr; -79
allyl: C=CCC(C#N)CBr; C=CCC(CBr)C(N)=O; -78

Bond dissociation enthalpy

substituent: molecule; product; bond dissociation enthalpy (kJ/mol)
oxiranyl: O=C(CC1CO1)Oc1ccccc1; O=C(CC1CO1)Oc1[c]cccc1 + [H]; 475
dimethylphosphino: CP(C)CC(=O)Oc1ccccc1; CP(C)CC(=O)Oc1[c]cccc1 + [H]; 475
isopropenyl: C=C(C)CC(=O)Oc1ccccc1; C=C(C)CC(=O)Oc1[c]cccc1 + [H]; 476
propargyl: C#CCCC(=O)Oc1ccccc1; C#CCCC(=O)Oc1[c]cccc1 + [H]; 476
vinyl: C=CCC(=O)Oc1ccccc1; C=CCC(=O)Oc1[c]cccc1 + [H]; 476
propynyl: CC#CCC(=O)Oc1ccccc1; CC#CCC(=O)Oc1[c]cccc1 + [H]; 476
chloromethyl: O=C(CCCl)Oc1ccccc1; O=C(CCCl)Oc1[c]cccc1 + [H]; 476
acetamido: CC(=O)NCC(=O)Oc1ccccc1; CC(=O)NCC(=O)Oc1[c]cccc1 + [H]; 476
fluoromethyl: O=C(CCF)Oc1ccccc1; O=C(CCF)Oc1[c]cccc1 + [H]; 477
fluoro: O=C(CF)Oc1ccccc1; O=C(CF)Oc1[c]cccc1 + [H]; 477
methylthio: CSCC(=O)Oc1ccccc1; CSCC(=O)Oc1[c]cccc1 + [H]; 477
allyl: C=CCCC(=O)Oc1ccccc1; C=CCCC(=O)Oc1[c]cccc1 + [H]; 478
4-pyridyl: O=C(Cc1ccncc1)Oc1ccccc1; O=C(Cc1ccncc1)Oc1[c]cccc1 + [H]; 478
acetoxy: CC(=O)OCC(=O)Oc1ccccc1; CC(=O)OCC(=O)Oc1[c]cccc1 + [H]; 478
methoxycarbonyl: COC(=O)CC(=O)Oc1ccccc1; COC(=O)CC(=O)Oc1[c]cccc1 + [H]; 479
trifluoromethyl: O=C(CC(F)(F)F)Oc1ccccc1; O=C(CC(F)(F)F)Oc1[c]cccc1 + [H]; 479
4-fluorophenyl: O=C(Cc1ccc(F)cc1)Oc1ccccc1; O=C(Cc1ccc(F)cc1)Oc1[c]cccc1 + [H]; 480
phenyl: O=C(Cc1ccccc1)Oc1ccccc1; O=C(Cc1ccccc1)Oc1[c]cccc1 + [H]; 480
hydroxymethyl: O=C(CCO)Oc1ccccc1; O=C(CCO)Oc1[c]cccc1 + [H]; 480
hydroxy: O=C(CO)Oc1ccccc1; O=C(CO)Oc1[c]cccc1 + [H]; 481

trimethylsilyl: CC(=O)[Si](C)(C)C; [CH3] + C[Si](C)(C)[C]=O; 312
dimethylphosphino: CC(=O)P(C)C; [CH3] + CP(C)[C]=O; 313
mercapto: CC(=O)S; [CH3] + O=[C]S; 343
tert-butyl: CC(=O)C(C)(C)C; [CH3] + CC(C)(C)[C]=O; 346
allyl: C=CCC(C)=O; C=CC[C]=O + [CH3]; 352
methyl: acetone (CC(C)=O); [CH3] + C[C]=O; 352
4-aminophenyl: CC(=O)c1ccc(N)cc1; [CH3] + Nc1ccc([C]=O)cc1; 353
H: acetaldehyde (CC=O); [CH3] + [CH]=O; 353
4-fluorophenyl: CC(=O)c1ccc(F)cc1; [CH3] + O=[C]c1ccc(F)cc1; 356
2-thienyl: 2-acetylthiophene (CC(=O)c1cccs1); [CH3] + O=[C]c1cccs1; 356
cyclopropyl: acetylcyclopropane (CC(=O)C1CC1); [CH3] + O=[C]C1CC1; 356
4-chlorophenyl: CC(=O)c1ccc(Cl)cc1; [CH3] + O=[C]c1ccc(Cl)cc1; 357
dimethylamino: CC(=O)N(C)C; [CH3] + CN(C)[C]=O; 358
2-hydroxyethyl: CC(=O)CCO; [CH3] + O=[C]CCO; 359
methoxycarbonyl: COC(=O)C(C)=O; COC(=O)[C]=O + [CH3]; 360
oxiranyl: acetyloxirane (CC(=O)C1CO1); [CH3] + O=[C]C1CO1; 363
cyanomethyl: CC(=O)CC#N; [CH3] + N#CC[C]=O; 365
acetamido: CC(=O)NC(C)=O; [CH3] + CC(=O)N[C]=O; 369
cyano: CC(=O)C#N; [CH3] + N#C[C]=O; 370
hydroxy: acetic acid (CC(=O)O); [CH3] + O=[C]O; 392